Computed enthalpies of isomers of C10H11F3O4 (gas phase, 298.15 K, from a machine-learned potential, ±1.1 kJ/mol)

isomer,enthalpy above the lowest of these (kJ/mol)
O[C@H](COc1ccccc1)[C@@H](O)OC(F)(F)F,0.0
O[C@@H](COc1ccccc1)[C@@H](O)OC(F)(F)F,5.2